Calculated isomers (isolated molecules, 298.15 K, from a machine-learned potential, ±0.01 eV):

**C6H12F2OSi**

isomer: relative enthalpy (eV)
- C[Si](C)(C)O/C=C/C(F)F: 0.000
- C[Si](C)(C)O/C=C\C(F)F: 0.013

**C12H14O3**

- C=CO[C@@H](/C=C/Oc1ccccc1)OC: 0.000
- C=CO[C@@H](/C=C\Oc1ccccc1)OC: 0.019

**C7H12ClF2NS**

- CS[C@@H]1NC[C@@H](C(F)F)C[C@@H]1Cl: 0.000
- CS[C@@H]1NC[C@H](C(F)F)C[C@H]1Cl: 0.085
- CS[C@@H]1NC[C@@H](C(F)F)C[C@H]1Cl: 0.029
- CS[C@@H]1NC[C@H](C(F)F)C[C@@H]1Cl: 0.081